**Reaction thermochemistry, computed (gas phase, 298.15 K, from a machine-learned potential, ±0.6 kcal/mol)**

reaction	ΔH (kcal/mol)
C#Cc1cc(O)n[nH]1 + nitric acid, O[N+](=O)[O-] -> C#Cc1[nH]nc(O)c1[N+](=O)[O-] + water, O	-27.5
C#Cc1cc(S)n[nH]1 + methane, C -> acetylene, C#C + Cc1cc(S)n[nH]1	6.2